Reaction thermochemistry (calculated, isolated molecules, 298.15 K, from a machine-learned potential, ±2 kJ/mol)

reaction,type,ΔH (kJ/mol)
CC(CN)C[N+](=O)[O-] + 3 [H][H] (hydrogen) -> CC(CN)CN + 2 O (water),reduction of the nitro group with hydrogen,-423.3
CC(CN)C[N+](=O)[O-] + ClCl (chlorine) -> CC(Cl)(CN)C[N+](=O)[O-] + Cl (hydrogen chloride),chlorination of a saturated carbon,-129.4
CC(CN)C[N+](=O)[O-] + C (methane) -> CC (ethane) + NCCC[N+](=O)[O-],exchange of groups with methane,18.4
CC(CN)C[N+](=O)[O-] + ClCl (chlorine) -> CC(C[N+](=O)[O-])C(N)Cl + Cl (hydrogen chloride),chlorination of a saturated carbon,-141.4
CC(CN)C[N+](=O)[O-] + C (methane) -> CCC[N+](=O)[O-] + CCN (ethylamine),exchange of groups with methane,21.9